Isomers (calculated, gas phase, 298.15 K, ±0.01 eV)

C11H11NO2

isomer                    ΔH relative to the lowest isomer listed (eV)
NC(=O)/C=C/C=C/Oc1ccccc1  0.000
NC(=O)/C=C\C=C\Oc1ccccc1  0.069
NC(=O)/C=C/C=C\Oc1ccccc1  0.022
NC(=O)/C=C\C=C/Oc1ccccc1  0.058

C6H8F3NO

isomer                              ΔH relative to the lowest isomer listed (eV)
FC(F)(F)O[C@@H]1[C@@H]2CCN[C@@H]21  0.003
FC(F)(F)O[C@@H]1[C@H]2CCN[C@H]21    0.000

C14H25N7S2

isomer                                                       ΔH relative to the lowest isomer listed (eV)
CN(C)[C@@H]1N[C@@]2(N(C)C)[C@@H](CCC[C@@H]2/N=N\c2nncs2)CS1  0.682
CN(C)[C@@H]1N[C@@]2(N(C)C)[C@H](CCC[C@@H]2/N=N\c2nncs2)CS1   0.515
CN(C)[C@@H]1N[C@@]2(N(C)C)[C@H](CCC[C@H]2/N=N/c2nncs2)CS1    0.000

C9H15NO

isomer                       ΔH relative to the lowest isomer listed (eV)
CC(C)(C)/C=C/C=N\[C@@H]1CO1  0.165
CC(C)(C)/C=C/C=N/[C@@H]1CO1  0.000
CC(C)(C)/C=C\C=N/[C@@H]1CO1  0.420
CC(C)(C)/C=C\C=N\[C@@H]1CO1  0.206

C17H18N2O4

isomer                                                    ΔH relative to the lowest isomer listed (eV)
O=C(Nc1ccc2cccnc2c1)[C@@H]1OC[C@@H]2COC[C@@H](O)[C@@H]21  0.012
O=C(Nc1ccc2cccnc2c1)[C@@H]1OC[C@@H]2COC[C@H](O)[C@H]21    0.000
O=C(Nc1ccc2cccnc2c1)[C@@H]1OC[C@@H]2COC[C@@H](O)[C@H]21   0.158
O=C(Nc1ccc2cccnc2c1)[C@@H]1OC[C@@H]2COC[C@H](O)[C@@H]21   0.102

C6H9ClO3S

isomer                         ΔH relative to the lowest isomer listed (eV)
C=C[C@@H](O/C=C/Cl)S(C)(=O)=O  0.095
C=C[C@@H](O/C=C\Cl)S(C)(=O)=O  0.000